## Reaction enthalpies from bond strengths (calculated, gas phase, 298.15 K, bond dissociation enthalpies in kJ/mol, ±3 kJ/mol)

COC(=O)CC(=O)CCc1ccccc1 + methane (C) -> CCC(=O)CCc1ccccc1 + methyl formate (COC=O): ΔH 28 kJ/mol
  broken: C-C in COC(=O)CC(=O)CCc1ccccc1 361, C-H in methane (C) 438
  formed: C-C in CCC(=O)CCc1ccccc1 355, C-H in methyl formate (COC=O) 416

CC(OO)C1CC1 + hydrogen chloride (Cl) -> CC(Cl)C1CC1 + hydrogen peroxide (OO): ΔH 9 kJ/mol
  broken: C-O in CC(OO)C1CC1 293, Cl-H in hydrogen chloride (Cl) 431
  formed: C-Cl in CC(Cl)C1CC1 351, O-H in hydrogen peroxide (OO) 364

C=C(C=Cc1cccs1)S(C)(=O)=O + chloromethane (CCl) -> methane (C) + C=C(C=Cc1cccs1)S(=O)(=O)CCl: ΔH 7 kJ/mol
  broken: H-C in C=C(C=Cc1cccs1)S(C)(=O)=O 437, C-Cl in chloromethane (CCl) 350
  formed: H-C in methane (C) 438, C-Cl in C=C(C=Cc1cccs1)S(=O)(=O)CCl 342